Calculated electron affinities of radicals (gas phase, 298.15 K, machine-learned potential, ±0.5 kcal/mol):

radical	anion	electron affinity (kcal/mol)
CC(C)(C)COC[O]	CC(C)(C)COC[O-]	53.5
C=Cc1ccnc([O])c1	C=Cc1ccnc([O-])c1	64.8